One bond to hydrogen stretched or pressed, calculated positions (Å) and forces (eV/Å, ±0.009). Atoms in the order of the SMILES, hydrogens last

molecule	bond	relaxed length (Å)	length (Å)	force on H, away from its neighbour (eV/Å)	energy above the relaxed shape (eV)
CP(C)[C@H]1C(=O)NC(=O)[C@@H]1C(=O)O	C1–H14	1.091	1.200	-2.614	0.159
C=CCC1=C[C@H]2C=CC[C@@H]1C2	C11–H24	1.089	0.960	6.342	0.364
COC/C=C/[C@H]1C[C@H]1C(C)=O	C8–H22	1.080	0.952	6.597	0.374

CP(C)[C@H]1C(=O)NC(=O)[C@@H]1C(=O)O:

atom	x (Å)	y (Å)	z (Å)	Fx (eV/Å)	Fy (eV/Å)	Fz (eV/Å)
C1	1.310	-2.465	0.923	0.330	1.181	2.011
P2	-0.075	-1.735	-0.025	0.041	0.032	0.116
C3	-1.324	-1.605	1.313	-0.014	0.008	-0.017
C4	0.469	0.050	-0.045	-0.001	-0.002	0.002
C5	1.622	0.245	-1.005	0.065	-0.024	-0.008
O6	2.699	-0.289	-0.999	-0.049	0.023	-0.003
N7	1.230	1.192	-1.956	0.012	0.001	-0.008
C8	-0.012	1.713	-1.746	-0.018	0.013	-0.011
O9	-0.539	2.603	-2.380	0.008	-0.012	0.008
C10	-0.624	0.982	-0.563	-0.010	0.003	-0.025
C11	-1.207	1.936	0.476	-0.025	0.020	0.025
O12	-1.115	1.737	1.654	0.006	-0.009	-0.007
O13	-1.874	2.977	-0.024	0.012	-0.010	-0.007
H14	1.493	-1.885	1.958	-0.374	-1.281	-2.248
H15	1.072	-3.506	1.137	0.002	0.028	0.089
H16	2.219	-2.430	0.327	0.017	0.053	0.089
H17	-1.641	-2.615	1.573	0.001	0.001	0.004
H18	-0.929	-1.107	2.198	0.009	-0.009	-0.021
H19	-2.201	-1.061	0.968	-0.008	-0.005	-0.002
H20	0.786	0.345	0.957	-0.002	-0.019	0.001
H21	1.844	1.508	-2.691	-0.005	0.001	0.004
H22	-1.477	0.425	-0.969	0.004	0.003	0.006
H23	-1.712	3.038	-0.984	-0.001	0.004	0.002

C=CCC1=C[C@H]2C=CC[C@@H]1C2:

atom	x (Å)	y (Å)	z (Å)	Fx (eV/Å)	Fy (eV/Å)	Fz (eV/Å)
C1	-1.870	2.396	2.085	0.006	0.006	-0.017
C2	-0.818	2.408	1.267	-0.003	-0.012	0.017
C3	0.315	1.424	1.326	0.019	0.032	-0.002
C4	0.385	0.587	0.087	-0.001	-0.016	0.010
C5	1.377	0.525	-0.809	0.041	0.019	0.006
C6	1.068	-0.554	-1.836	0.004	0.102	0.039
C7	1.531	-1.883	-1.274	0.007	0.034	-0.057
C8	0.869	-2.431	-0.251	-0.035	-0.067	0.056
C9	-0.345	-1.787	0.370	0.015	0.029	0.010
C10	-0.682	-0.431	-0.278	0.051	0.104	0.024
C11	-0.469	-0.546	-1.791	2.423	4.976	2.364
H12	-2.665	3.121	1.992	-0.003	0.004	-0.001
H13	-1.958	1.658	2.872	0.003	-0.009	0.012
H14	-0.760	3.155	0.483	0.001	-0.001	-0.005
H15	0.182	0.783	2.201	-0.003	-0.004	0.008
H16	1.261	1.956	1.451	-0.014	-0.010	0.001
H17	2.313	1.064	-0.755	-0.008	-0.008	0.006
H18	1.484	-0.366	-2.824	0.006	-0.002	0.005
H19	2.409	-2.363	-1.686	0.004	-0.007	0.000
H20	1.203	-3.373	0.170	-0.002	0.022	-0.008
H21	-1.200	-2.462	0.271	-0.004	-0.016	0.003
H22	-0.181	-1.664	1.446	-0.008	-0.006	-0.020
H23	-1.685	-0.112	0.003	-0.013	0.000	0.013
H24	-0.853	-1.338	-2.173	-2.528	-5.248	-2.508
H25	-0.863	0.335	-2.297	0.045	0.079	0.045

COC/C=C/[C@H]1C[C@H]1C(C)=O:

atom	x (Å)	y (Å)	z (Å)	Fx (eV/Å)	Fy (eV/Å)	Fz (eV/Å)
C1	0.881	2.896	-1.147	-0.002	0.024	-0.010
O2	-0.409	3.092	-1.683	0.002	0.015	0.013
C3	-1.029	1.870	-2.046	0.011	-0.013	-0.012
C4	-1.422	1.050	-0.858	-0.002	0.001	-0.006
C5	-0.917	-0.159	-0.602	-0.015	-0.001	0.014
C6	-1.307	-0.972	0.562	0.001	0.013	-0.049
C7	-1.247	-2.463	0.505	0.028	-0.004	-0.075
C8	-0.252	-1.747	1.370	1.016	0.003	-6.312
C9	1.168	-1.677	0.935	-0.073	-0.022	-0.118
C10	2.155	-1.244	1.986	0.029	0.001	-0.004
O11	1.509	-1.934	-0.202	0.055	0.009	-0.010
H12	1.283	3.878	-0.918	-0.005	-0.007	-0.009
H13	1.533	2.397	-1.871	0.009	-0.005	-0.009
H14	0.855	2.295	-0.235	-0.002	-0.012	0.024
H15	-0.363	1.287	-2.694	-0.005	0.002	0.005
H16	-1.907	2.156	-2.624	-0.005	-0.002	0.000
H17	-2.144	1.496	-0.180	0.001	-0.001	0.003
H18	-0.184	-0.588	-1.275	0.008	-0.005	-0.011
H19	-2.087	-0.542	1.176	0.009	-0.008	0.006
H20	-0.838	-2.893	-0.398	-0.014	0.009	0.009
H21	-2.022	-3.029	0.998	-0.001	-0.001	0.015
H22	-0.395	-1.748	2.311	-1.018	0.002	6.518
H23	2.169	-1.971	2.799	-0.002	-0.004	0.002
H24	1.845	-0.290	2.412	0.000	0.018	0.006
H25	3.147	-1.157	1.552	-0.025	-0.012	0.010